**Geometry (calculated, isolated molecules, Å, at the energy minimum)**

21
C8H10O3
H 0.175 2.177 2.539
C 2.919 -0.223 -2.234
H -2.020 0.188 1.707
O -1.758 -1.518 -2.098
C 0.692 -0.650 -1.381
C -0.685 1.544 2.752
H -2.646 -1.887 -2.181
H -0.387 0.838 3.523
H 2.636 -0.643 -3.191
O 0.959 -0.295 1.509
C -1.151 0.815 1.506
C -1.632 -1.171 -0.800
O -2.537 -1.319 -0.015
H 3.930 0.142 -2.128
H -1.485 2.169 3.143
C 2.047 -0.165 -1.218
C -0.295 -0.636 -0.457
H -1.470 1.511 0.725
H 2.343 0.236 -0.261
H 0.447 -1.041 -2.361
C -0.081 -0.075 0.922
SMILES: C=C/C=C(/C(=O)O)C(=O)CC